# Proton affinities of C#CCCC(OC)OC, calculated (isolated molecules, 298.15 K, ±0.02 eV)

ion formed: atom; proton affinity (eV)
C#CCCC(OC)[OH+]C: O; 8.888